Geometry (calculated, isolated molecules, Å, at the energy minimum)

29
C14H14O
H 0.259 2.800 -0.713
H -1.563 -3.642 -3.121
H -0.291 -1.815 -2.644
H 2.178 3.845 0.445
C -0.422 -1.645 -1.587
O -1.066 -3.946 -1.129
C -0.969 -2.413 0.629
C -0.188 -0.373 -1.068
C -0.652 3.026 2.434
H -1.253 -3.227 1.281
H 2.465 0.778 0.040
C -0.740 -1.146 1.127
H -1.127 -5.289 -2.618
C 2.157 1.750 -0.316
C 1.937 2.827 0.708
C -0.582 4.132 2.918
C -0.890 -4.237 -2.502
H -0.511 5.105 3.336
C -0.786 1.717 1.898
C 0.760 2.188 0.028
C -0.818 -2.670 -0.736
C -0.140 1.278 0.795
H 0.141 -4.059 -2.812
C -0.356 -0.089 0.286
H 2.099 2.574 1.744
H -1.485 1.065 2.407
H 2.555 2.030 -1.280
H -0.836 -0.977 2.191
H 0.125 0.414 -1.740
SMILES: C#C/C=C(/c1ccc(OC)cc1)C1CC1

9
C3H4ClN
H -1.254 1.716 1.199
Cl -1.031 -2.098 -0.218
C 0.408 0.103 0.417
H 0.946 -1.259 -1.157
C 0.066 -0.779 -0.740
C -0.388 1.262 0.747
H -0.449 -0.220 -1.514
N 0.636 1.599 0.103
H 1.066 -0.323 1.163
SMILES: ClC[C@@H]1C=N1

19
C5H11NS2
N 1.016 0.299 -0.082
S -1.616 0.724 -2.451
H 2.286 0.520 1.543
H -1.710 -1.478 -1.480
C 1.306 0.866 1.219
H 1.289 1.961 1.225
S 0.079 0.350 2.438
H 0.579 1.233 -3.118
H 0.511 2.179 -0.795
H 0.319 -1.832 1.458
H 0.512 -0.421 -2.460
H -1.700 -0.215 -0.223
C 0.621 1.105 -0.981
C 0.428 -1.417 2.455
H 1.432 -1.606 2.830
C -2.078 -0.492 -1.205
H -3.165 -0.508 -1.182
C 0.188 0.608 -2.316
H -0.295 -1.876 3.124
SMILES: CSC/C=N/CSC